Calculated isomers (isolated molecules, 298.15 K):

C15H24FNO2S3 (±0.3 kcal/mol)

isomer	ΔH relative to the lowest isomer listed (kcal/mol)
C[C@@H]1CS[C@@H](F)C[C@H]1CS[C@]12C[C@@H](C(=O)O)S[C@@H]1CCCN2	3.9
C[C@@H]1CS[C@@H](F)C[C@@H]1CS[C@@]12C[C@H](C(=O)O)S[C@@H]1CCCN2	1.4
C[C@@H]1CS[C@@H](F)C[C@H]1CS[C@]12C[C@H](C(=O)O)S[C@H]1CCCN2	0.3
C[C@@H]1CS[C@@H](F)C[C@@H]1CS[C@@]12C[C@@H](C(=O)O)S[C@@H]1CCCN2	0.0

C6H8F3NO3 (±0.2 kcal/mol)

isomer	ΔH relative to the lowest isomer listed (kcal/mol)
CCCC(=O)O/N=C/OC(F)(F)F	1.7
CCCC(=O)O/N=C\OC(F)(F)F	0.0

C7H11NO2 (±0.2 kcal/mol)

isomer	ΔH relative to the lowest isomer listed (kcal/mol)
CC(=O)C/C=N\CC(C)=O	2.2
CC(=O)C/C=N/CC(C)=O	0.0

C6H6F3NO (±0.2 kcal/mol)

isomer	ΔH relative to the lowest isomer listed (kcal/mol)
CC#C[C@@H]1N[C@@H]1OC(F)(F)F	1.4
CC#C[C@@H]1N[C@H]1OC(F)(F)F	0.0

C13H24N6Si (±0.9 kcal/mol)

isomer	ΔH relative to the lowest isomer listed (kcal/mol)
CN[C@@H]1C[C@H](/C=N/c2cnnnc2[Si](C)(C)C)CCN1	29.8
C[Si](C)(C)N1C[C@@H](N)CC[C@@H]1/C=C\N=C\c1cnn[nH]1	0.0

C13H20O (±0.6 kcal/mol)

isomer	ΔH relative to the lowest isomer listed (kcal/mol)
COCCc1cccc(C(C)(C)C)c1	9.8
CCCOc1cccc(C(C)(C)C)c1	4.5
CCc1cccc(OCC(C)(C)C)c1	2.3
CC(C)(C)c1cccc(CCCO)c1	0.0

C16H25N5SSi (±0.3 kcal/mol)

isomer	ΔH relative to the lowest isomer listed (kcal/mol)
C=Cc1nnc2c(n1)[C@@H](/N=N/C1CC1)C[C@@H](SC)[C@H]2[Si](C)(C)C	3.2
C=Cc1nnc2c(n1)[C@@H](/N=N/C1CC1)C[C@@H](SC)[C@@H]2[Si](C)(C)C	2.7
C=Cc1nnc2c(n1)[C@@H](/N=N/C1CC1)C[C@H](SC)[C@@H]2[Si](C)(C)C	0.8
C=Cc1nnc2c(n1)[C@@H](/N=N/C1CC1)C[C@H](SC)[C@H]2[Si](C)(C)C	0.0

C5H10N2O2 (±0.19 kcal/mol)

isomer	ΔH relative to the lowest isomer listed (kcal/mol)
CNC(=O)[C@@H](N)[C@H]1CO1	0.7
CNC(=O)[C@@H](N)[C@@H]1CO1	0.0